Conformers (calculated, isolated molecules, atoms numbered as in the SMILES, hydrogens last, ±0.004 eV):

**C=CCO/C=C/CF**

conformer  shape                                                                 ΔE (eV)
1          C1-C2-C3-O4 2°; C2-C3-O4-C5 -180°; C3-O4-C5-C6 1°; C5-C6-C7-F8 112°   0.000
2          C1-C2-C3-O4 128°; C2-C3-O4-C5 178°; C3-O4-C5-C6 2°; C5-C6-C7-F8 112°  0.001
3          C1-C2-C3-O4 -2°; C2-C3-O4-C5 -83°; C3-O4-C5-C6 8°; C5-C6-C7-F8 112°   0.028
4          C1-C2-C3-O4 123°; C2-C3-O4-C5 79°; C3-O4-C5-C6 2°; C5-C6-C7-F8 111°   0.042
5          C1-C2-C3-O4 0°; C2-C3-O4-C5 180°; C3-O4-C5-C6 0°; C5-C6-C7-F8 0°      0.075

**C=CCO/C=C\CF**

conformer  shape                                                                    ΔE (eV)
1          C1-C2-C3-O4 -124°; C2-C3-O4-C5 70°; C3-O4-C5-C6 -165°; C5-C6-C7-F8 120°  0.000
2          C1-C2-C3-O4 2°; C2-C3-O4-C5 79°; C3-O4-C5-C6 -180°; C5-C6-C7-F8 -120°    0.000
3          C1-C2-C3-O4 125°; C2-C3-O4-C5 -68°; C3-O4-C5-C6 173°; C5-C6-C7-F8 -120°  0.000
4          C1-C2-C3-O4 124°; C2-C3-O4-C5 -70°; C3-O4-C5-C6 -171°; C5-C6-C7-F8 121°  0.003
5          C1-C2-C3-O4 1°; C2-C3-O4-C5 -176°; C3-O4-C5-C6 -164°; C5-C6-C7-F8 126°   0.020

**C=CCO/C=C/Cc1ccccc1**

conformer  shape                                                                                    ΔE (eV)
1          C1-C2-C3-O4 1°; C2-C3-O4-C5 179°; C3-O4-C5-C6 1°; C5-C6-C7-C8 120°; C6-C7-C8-C9 -48°     0.000
2          C1-C2-C3-O4 125°; C2-C3-O4-C5 177°; C3-O4-C5-C6 0°; C5-C6-C7-C8 -121°; C6-C7-C8-C9 76°   0.011
3          C1-C2-C3-O4 0°; C2-C3-O4-C5 180°; C3-O4-C5-C6 0°; C5-C6-C7-C8 0°; C6-C7-C8-C9 -89°       0.018
4          C1-C2-C3-O4 2°; C2-C3-O4-C5 81°; C3-O4-C5-C6 -5°; C5-C6-C7-C8 118°; C6-C7-C8-C9 -56°     0.024
5          C1-C2-C3-O4 -137°; C2-C3-O4-C5 76°; C3-O4-C5-C6 -2°; C5-C6-C7-C8 -121°; C6-C7-C8-C9 53°  0.032